Tautomeric equilibria, computed (gas phase, 298.15 K, ±2 kJ/mol)

tautomer A                    tautomer B                    ΔH (A to B) (kJ/mol)  ΔG (A to B) (kJ/mol)  B at equilibrium (%)
CC(=O)COCC=O                  CC(O)=COC=CO                  49.2                  50.0                  <1
CC(=O)COCC=O                  CC(O)=COCC=O                  28.6                  28.6                  <1
CC(=O)COCC=O                  CC(=O)COC=CO                  13.3                  14.6                  <1
CC(=O)COCC=O                  C=C(O)COCC=O                  42.7                  41.8                  <1
CC(=O)NC(C(=O)O)C1CCC1        CC(O)=NC(=C(O)O)C1CCC1        148.2                 149.6                 <1
CC(=O)NC(C(=O)O)C1CCC1        CC(=O)NC(=C(O)O)C1CCC1        79.9                  81.1                  <1
CC(=O)NC(C(=O)O)C1CCC1        C=C(O)NC(C(=O)O)C1CCC1        104.5                 105.9                 <1
CC(=O)NC(C(=O)O)C1CCC1        C=C(O)NC(=C(O)O)C1CCC1        202.6                 203.3                 <1
O=C(CS)NC[N+](=O)[O-]         [O-][N+](O)=CNC(O)=CS         129.6                 127.1                 <1
O=C(CS)NC[N+](=O)[O-]         O=[N+]([O-])CN=C(O)CS         64.4                  66.2                  <1
O=C(CS)NC[N+](=O)[O-]         O=[N+]([O-])CNC(O)C=S         119.6                 122.3                 <1
O=C(CS)NC[N+](=O)[O-]         [O-][N+](O)=CN=C(O)CS         80.5                  82.9                  <1
O=C1C=CCC(Cc2ccccc2)C1        OC1=CC(Cc2ccccc2)CC=C1        51.1                  51.9                  <1
O=C1C=CCC(Cc2ccccc2)C1        OC1=CC=CC(Cc2ccccc2)C1        44.0                  45.4                  <1
O=C1C=CCC(Cc2ccccc2)C1        OC1=CC(Cc2ccccc2)C=CC1        47.7                  47.5                  <1
O=C1C=CCC(Cc2ccccc2)C1        O=C1CC=CC(Cc2ccccc2)C1        12.3                  12.3                  <1
N#CCC1C=CCCC1[N+](=O)[O-]     N#CCC1C=CCCC1=[N+]([O-])O     41.8                  42.1                  <1
NC(CC(F)F)N=O                 NC(CC(F)F)=NO                 -101.9                -99.5                 >99
NC(CC(F)F)N=O                 N=C(CC(F)F)NO                 -52.6                 -49.8                 >99
CCC1CCCCC1[N+](=O)[O-]        CCC1CCCCC1=[N+]([O-])O        54.8                  55.0                  <1
NC(=O)c1cccc([N+](=O)[O-])n1  N=C(O)c1cccc([N+](=O)[O-])n1  51.4                  53.5                  <1